Computed conformers (gas phase, atoms numbered as in the SMILES, hydrogens last, ±0.4 kJ/mol)

CC(=O)O[C@@H](CBr)N(C)C

{"conformer": "1", "shape": "C1-C2-O4-C5 -178°; C2-O4-C5-C6 131°; O4-C5-C6-Br7 -68°; O4-C5-N8-C9 -57°", "relative_energy_kj_per_mol": 0.00}
{"conformer": "2", "shape": "C1-C2-O4-C5 176°; C2-O4-C5-C6 86°; O4-C5-C6-Br7 179°; O4-C5-N8-C9 68°", "relative_energy_kj_per_mol": 1.51}
{"conformer": "3", "shape": "C1-C2-O4-C5 -178°; C2-O4-C5-C6 71°; O4-C5-C6-Br7 34°; O4-C5-N8-C9 65°", "relative_energy_kj_per_mol": 6.33}
{"conformer": "4", "shape": "C1-C2-O4-C5 175°; C2-O4-C5-C6 149°; O4-C5-C6-Br7 -71°; O4-C5-N8-C9 -71°", "relative_energy_kj_per_mol": 10.37}
{"conformer": "5", "shape": "C1-C2-O4-C5 173°; C2-O4-C5-C6 -45°; O4-C5-C6-Br7 -53°; O4-C5-N8-C9 -69°", "relative_energy_kj_per_mol": 13.29}

Nc1ccc([C@H]2CC[C@H](CCl)CC2)cc1

{"conformer": "1", "shape": "H16-N1-C2-C3 155°; C4-C5-C6-C7 116°; C8-C9-C10-Cl11 173°; C5 on C6 equatorial; C10 on C9 equatorial", "relative_energy_kj_per_mol": 0.00}
{"conformer": "2", "shape": "H16-N1-C2-C3 155°; C4-C5-C6-C7 116°; C8-C9-C10-Cl11 -63°; C5 on C6 equatorial; C10 on C9 equatorial", "relative_energy_kj_per_mol": 1.37}
{"conformer": "3", "shape": "H16-N1-C2-C3 -27°; C4-C5-C6-C7 -59°; C8-C9-C10-Cl11 67°", "relative_energy_kj_per_mol": 28.51}
{"conformer": "4", "shape": "H16-N1-C2-C3 27°; C4-C5-C6-C7 118°; C8-C9-C10-Cl11 179°", "relative_energy_kj_per_mol": 29.47}
{"conformer": "5", "shape": "H16-N1-C2-C3 -156°; C4-C5-C6-C7 113°; C8-C9-C10-Cl11 61°", "relative_energy_kj_per_mol": 29.78}

C[Si](C)(C)/C=C/[C@@H]1C[C@@H]1C1CC1

{"conformer": "1", "shape": "C1-Si2-C5-C6 -117°; C5-C6-C7-C8 -145°; C8-C9-C10-C11 72°", "relative_energy_kj_per_mol": 0.00}
{"conformer": "2", "shape": "C1-Si2-C5-C6 121°; C5-C6-C7-C8 -13°; C8-C9-C10-C11 180°", "relative_energy_kj_per_mol": 5.34}
{"conformer": "3", "shape": "C1-Si2-C5-C6 7°; C5-C6-C7-C8 -15°; C8-C9-C10-C11 71°", "relative_energy_kj_per_mol": 6.11}

C[Si](C)(C)/C=C\[C@@H]1C[C@@H]1C1CC1

{"conformer": "1", "shape": "C1-Si2-C5-C6 64°; C5-C6-C7-C8 -150°; C8-C9-C10-C11 76°", "relative_energy_kj_per_mol": 0.00}
{"conformer": "2", "shape": "C1-Si2-C5-C6 68°; C5-C6-C7-C8 -161°; C8-C9-C10-C11 117°", "relative_energy_kj_per_mol": 1.66}
{"conformer": "3", "shape": "C1-Si2-C5-C6 3°; C5-C6-C7-C8 -150°; C8-C9-C10-C11 3°", "relative_energy_kj_per_mol": 3.13}

COc1ccc(C2=C[C@@H](F)C2)cc1

{"conformer": "1", "shape": "C1-O2-C3-C4 1°; C5-C6-C7-C8 -178°", "relative_energy_kj_per_mol": 0.00}
{"conformer": "2", "shape": "C1-O2-C3-C4 180°; C5-C6-C7-C8 -179°", "relative_energy_kj_per_mol": 0.82}

O=C(O)[C@@H]1CO[C@@H]2[C@@H](CCCN2C(F)(F)F)C1

{"conformer": "1", "shape": "O1-C2-O3-H18 0°; O1-C2-C4-C5 10°; C11-N12-C13-F14 -177°; C2 on C4 equatorial; N12 on C7 equatorial; C9 on C8 axial; O6 on C7 axial; C17 on C8 equatorial; C13 on N12 equatorial", "relative_energy_kj_per_mol": 0.00}
{"conformer": "2", "shape": "O1-C2-O3-H18 0°; O1-C2-C4-C5 -132°; C11-N12-C13-F14 -56°; C2 on C4 equatorial; N12 on C7 equatorial; C9 on C8 axial; O6 on C7 axial; C17 on C8 equatorial; C13 on N12 equatorial", "relative_energy_kj_per_mol": 3.30}
{"conformer": "3", "shape": "O1-C2-O3-H18 0°; O1-C2-C4-C5 7°; C11-N12-C13-F14 -49°; C2 on C4 equatorial; N12 on C7 equatorial; C9 on C8 axial; O6 on C7 axial; C17 on C8 equatorial; C13 on N12 axial", "relative_energy_kj_per_mol": 12.81}
{"conformer": "4", "shape": "O1-C2-O3-H18 0°; O1-C2-C4-C5 -136°; C11-N12-C13-F14 70°; C2 on C4 equatorial; N12 on C7 equatorial; C9 on C8 axial; O6 on C7 axial; C17 on C8 equatorial; C13 on N12 axial", "relative_energy_kj_per_mol": 16.26}
{"conformer": "5", "shape": "O1-C2-O3-H18 179°; O1-C2-C4-C5 83°; C11-N12-C13-F14 -57°; C2 on C4 equatorial; N12 on C7 equatorial; C9 on C8 axial; O6 on C7 axial; C17 on C8 equatorial; C13 on N12 equatorial", "relative_energy_kj_per_mol": 22.38}